# Calculated vibrations (isolated molecules, harmonic)

## C=C[C@H](CC(C)=O)O/C=C/C#N, C9H11NO2

Vibrational wavenumbers, cm⁻¹: 35, 49, 77, 92, 96, 132, 135, 168, 212, 232, 290, 306, 355, 399, 476, 489, 514, 543, 592, 631, 706, 797, 822, 852, 915, 963, 969, 976, 985, 1015, 1053, 1059, 1129, 1168, 1195, 1238, 1246, 1307, 1316, 1322, 1351, 1367, 1392, 1411, 1460, 1468, 1473, 1486, 1678, 1694, 1776, 2275, 3039, 3044, 3070, 3092, 3114, 3147, 3158, 3168, 3208, 3237, 3245
Zero-point energy: 4.972 eV
Entropy at 298.15 K (vibrations below 60 cm^-1 counted as 60): 481.8 J/(mol K)
Rotational constants (GHz): 2.157, 0.404, 0.381

## CC(=O)N[C@H](CC(N)=O)C(=O)O, C6H10N2O4

Vibrational wavenumbers, cm⁻¹: 23, 46, 65, 99, 107, 113, 198, 231, 241, 308, 355, 388, 434, 447, 530, 538, 561, 586, 641, 660, 678, 739, 774, 860, 918, 925, 967, 1008, 1033, 1059, 1065, 1123, 1186, 1214, 1252, 1275, 1311, 1364, 1394, 1410, 1442, 1478, 1482, 1490, 1498, 1542, 1640, 1717, 1729, 1819, 3023, 3061, 3080, 3146, 3153, 3158, 3258, 3589, 3600, 3723
Zero-point energy: 4.758 eV
Entropy at 298.15 K (vibrations below 60 cm^-1 counted as 60): 466.8 J/(mol K)
Rotational constants (GHz): 1.139, 0.764, 0.477

## c1cc2c(CC3CCC3)cncc2nn1, C12H13N3

Vibrational wavenumbers, cm⁻¹: 43, 51, 71, 138, 146, 176, 235, 283, 300, 390, 418, 441, 468, 512, 532, 560, 624, 646, 689, 735, 769, 794, 812, 829, 860, 884, 910, 920, 926, 939, 968, 977, 984, 995, 1035, 1059, 1076, 1103, 1126, 1129, 1176, 1202, 1204, 1220, 1258, 1261, 1271, 1274, 1290, 1299, 1307, 1316, 1341, 1391, 1410, 1435, 1442, 1482, 1490, 1495, 1518, 1525, 1572, 1630, 1647, 3028, 3042, 3051, 3056, 3072, 3076, 3115, 3119, 3135, 3170, 3181, 3196, 3213
Zero-point energy: 6.290 eV
Entropy at 298.15 K (vibrations below 60 cm^-1 counted as 60): 456.9 J/(mol K)
Rotational constants (GHz): 1.113, 0.402, 0.326